**Computed bonds broken and formed (gas phase, 298.15 K, bond dissociation enthalpies in kcal/mol, machine-learned potential, ±0.5 kcal/mol)**

NCc1cc(N)ccn1 + BrBr → NCBr + Nc1ccnc(Br)c1
Broken: C-C in NCc1cc(N)ccn1 92.5, Br-Br in BrBr 46.0
Formed: C-Br in NCBr 68.1, C-Br in Nc1ccnc(Br)c1 77.9
ΔH = 138.5 - 146.0 = -7.5 kcal/mol

Nc1cc(F)ccn1 + CCl → C + Nc1nccc(F)c1Cl
Broken: H-C in Nc1cc(F)ccn1 115.6, C-Cl in CCl 83.6
Formed: H-C in C 104.7, C-Cl in Nc1nccc(F)c1Cl 97.6
ΔH = 199.2 - 202.3 = -3.1 kcal/mol